Deprotonation enthalpies (calculated, isolated molecules, 298.15 K, ±2 kJ/mol)

CS(=O)(=O)CC(=O)c1cccc(S(C)(=O)=O)c1

ion formed: atom, deprotonation enthalpy (kJ/mol)
- CS(=O)(=O)[CH-]C(=O)c1cccc(S(C)(=O)=O)c1: C, 1379
- [CH2-]S(=O)(=O)CC(=O)c1cccc(S(C)(=O)=O)c1: C, 1467
- [CH2-]S(=O)(=O)c1cccc(C(=O)CS(C)(=O)=O)c1: C, 1497

CC(=O)c1cccc(C=CCC(C)C)c1

- [CH2-]C(=O)c1cccc(C=CCC(C)C)c1: C, 1513

CN(CC1CC1)C(=O)CS

- CN(CC1CC1)C(=O)C[S-]: S, 1443
- CN(CC1CC1)C(=O)[CH-]S: C, 1521

CCc1cc(C(=O)O)ccc1F

- CCc1cc(C(=O)[O-])ccc1F: O, 1415

C=CC1CCC(S(C)(=O)=O)CC1

- C=CC1CCC(S([CH2-])(=O)=O)CC1: C, 1526
- C=CC1CC[C-](S(C)(=O)=O)CC1: C, 1537

CSCOS(=O)(=O)O

- CSCOS(=O)(=O)[O-]: O, 1300

CC(C)C1C2C(O)C12

- CC(C)C1C2C([O-])C12: O, 1536

O=C(C[N+](=O)[O-])c1cccc(CO)c1

- O=C([CH-][N+](=O)[O-])c1cccc(CO)c1: C, 1382
- O=C(C[N+](=O)[O-])c1cccc(C[O-])c1: O, 1483

COCC(CCC=O)C1CC1

- COCC(C[CH-]C=O)C1CC1: C, 1516

COCNC(=O)NCSC

- COCNC(=O)[N-]CSC: N, 1465
- COC[N-]C(=O)NCSC: N, 1471